## Tautomers, computed (isolated molecules, 298.15 K, ±0.6 kcal/mol)

tautomer A: tautomer B | ΔH (A to B) (kcal/mol) | ΔG (A to B) (kcal/mol)
- CC(C)c1ccc2[nH]c(C3CC3)nc2c1: CC(C)c1ccc2nc(C3CC3)[nH]c2c1 | -0.1 | 0.0
- CC(C)c1ccc2[nH]c(N(C)C)nc2c1: CC(C)c1ccc2nc(N(C)C)[nH]c2c1 | 0.0 | 0.0
- CC(C)c1ccc2[nH]c(=N)[nH]c2c1: CC(C)c1ccc2nc(N)[nH]c2c1 | -6.2 | -5.6
- CC(C)c1ccc2[nH]c(N)nc2c1: CC(C)c1ccc2nc(N)[nH]c2c1 | 0.0 | 0.0
- CC(C)c1ccc2[nH]c(O)nc2c1: CC(C)c1ccc2nc(O)[nH]c2c1 | 0.0 | -0.1
- CC(C)c1ccc2[nH]c(=O)[nH]c2c1: CC(C)c1ccc2nc(O)[nH]c2c1 | 11.6 | 11.8
- CC(C)c1ccc2[nH]c(S(C)(=O)=O)nc2c1: CC(C)c1ccc2nc(S(C)(=O)=O)[nH]c2c1 | -0.2 | -0.1
- CC(C)c1ccc2[nH]cnc2c1: CC(C)c1ccc2nc[nH]c2c1 | -0.1 | -0.1
- CC(C)c1nc2cc(C#N)ccc2[nH]1: CC(C)c1nc2ccc(C#N)cc2[nH]1 | 0.0 | 0.0
- CC(C)=C1Nc2ccc(C#N)cc2N1: CC(C)c1nc2ccc(C#N)cc2[nH]1 | -19.9 | -18.4
- CC(C)=c1nc2ccc(=C(O)O)cc2[nH]1: CC(C)c1nc2ccc(C(=O)O)cc2[nH]1 | -49.8 | -47.7
- CC(C)=c1nc2c([nH]1)=CC(C(=O)O)C=C2: CC(C)c1nc2ccc(C(=O)O)cc2[nH]1 | -40.2 | -39.0
- CC(C)C1=Nc2cc(=C(O)O)ccc2=N1: CC(C)c1nc2ccc(C(=O)O)cc2[nH]1 | -41.5 | -41.3
- CC(C)C1=NC2=CC(C(=O)O)C=CC2=N1: CC(C)c1nc2ccc(C(=O)O)cc2[nH]1 | -36.7 | -36.3